## Bonds broken and formed (computed, isolated molecules, 298.15 K, bond dissociation enthalpies in kJ/mol, machine-learned potential, ±3 kJ/mol)

O=C(NC[N+](=O)[O-])c1cccc(O)c1 + methane, C -> Cc1cccc(C(=O)NC[N+](=O)[O-])c1 + water, O; broken C-O in O=C(NC[N+](=O)[O-])c1cccc(O)c1 470.2, C-H in methane, C 438.0; formed C-C in Cc1cccc(C(=O)NC[N+](=O)[O-])c1 435.1, O-H in water, O 496.4; ΔH 908.2 - 931.5 = -23.3 kJ/mol